Computed reaction enthalpies from bond strengths (gas phase, 298.15 K, bond dissociation enthalpies in kJ/mol, from a machine-learned potential, ±2 kJ/mol):

O=CNC(=O)NC(=O)C1CCSCS1 + chloromethane, CCl -> CC(=O)C1CCSCS1 + O=CNC(=O)NCl: ΔH 134 kJ/mol
  broken: C-N in O=CNC(=O)NC(=O)C1CCSCS1 410, C-Cl in chloromethane, CCl 350
  formed: C-C in CC(=O)C1CCSCS1 357, N-Cl in O=CNC(=O)NCl 269

CC(C)(C)CNC(=O)OCS + methane, C -> CC(=O)OCS + CC(C)(C)CN: ΔH 57 kJ/mol
  broken: C-N in CC(C)(C)CNC(=O)OCS 432, C-H in methane, C 438
  formed: C-C in CC(=O)OCS 399, N-H in CC(C)(C)CN 414